Distorted molecules, calculated positions (Å) and forces (eV/Å, ±0.009). Atoms in the order of the SMILES, hydrogens last

## O=C(/C=C\CF)OCc1ccc(F)cc1

Energy above the relaxed shape: 2.998 eV

{"atoms": ["O", "C", "C", "C", "C", "F", "O", "C", "C", "C", "C", "C", "F", "C", "C", "H", "H", "H", "H", "H", "H", "H", "H", "H", "H"],
 "positions": [[-1.329, -0.444, 1.042], [-1.388, 0.666, 0.429], [-2.514, 1.254, -0.28], [-3.526, 0.535, -0.408], [-3.991, -0.741, 0.2], [-5.25, -1.06, -0.208], [-0.324, 1.498, 0.607], [0.849, 1.102, 1.261], [1.741, 0.263, 0.346], [2.639, 0.916, -0.388], [3.491, 0.172, -1.159], [3.391, -1.051, -1.182], [4.256, -1.95, -2.027], [2.495, -1.902, -0.438], [1.662, -1.122, 0.441], [-2.278, 2.211, -0.656], [-4.379, 1.057, -1.045], [-3.849, -0.791, 1.29], [-3.218, -1.561, -0.143], [0.457, 0.575, 2.174], [1.263, 1.948, 1.638], [2.687, 1.984, -0.307], [4.13, 0.692, -1.812], [2.319, -2.904, -0.469], [0.881, -1.605, 1.004]],
 "forces": [[-1.077, 2.479, -2.315], [2.821, -2.669, 4.32], [6.091, 1.379, 1.331], [-8.497, -0.708, -2.354], [3.343, -2.029, -0.513], [-0.169, 0.14, 0.115], [-1.866, 1.583, -2.253], [-1.96, -4.047, 0.649], [-2.196, 0.473, 3.517], [0.178, 0.985, 0.088], [1.573, 8.346, -1.279], [-0.011, -14.194, -1.021], [-1.477, 2.602, 1.41], [-0.716, 5.883, 1.576], [1.068, -1.862, -2.4], [-0.416, 0.797, -0.716], [1.491, -1.337, 1.295], [-0.588, 0.371, -0.274], [-1.659, 1.189, 0.389], [0.926, -0.219, -0.82], [1.53, 2.652, 0.466], [0.179, 0.294, -0.319], [1.035, 0.312, -0.605], [0.363, -2.514, -0.534], [0.034, 0.093, 0.251]]}

Bond to hydrogen, length, relaxed length, force on H away from its neighbour:
C3–H16 1.055 1.079 0.885
C4–H17 1.186 1.084 -2.357
C5–H18 1.100 1.089 -0.364
C5–H19 1.178 1.088 -2.030
C8–H20 1.125 1.086 -0.886
C8–H21 1.015 1.087 3.009
C10–H22 1.072 1.082 0.277
C11–H23 1.051 1.081 1.159
C14–H24 1.018 1.080 2.428
C15–H25 1.077 1.080 0.065

## COc1ccc(CC[C@@H](Br)C(N)=O)cc1

Energy above the relaxed shape: 0.288 eV

{"atoms": ["C", "O", "C", "C", "C", "C", "C", "C", "C", "Br", "C", "N", "O", "C", "C", "H", "H", "H", "H", "H", "H", "H", "H", "H", "H", "H", "H", "H", "H"],
 "positions": [[-1.407, -3.768, -2.638], [-0.288, -3.71, -1.777], [0.077, -2.478, -1.327], [-0.575, -1.295, -1.653], [-0.108, -0.085, -1.134], [1.001, -0.035, -0.298], [1.488, 1.264, 0.287], [1.013, 1.546, 1.683], [-0.468, 1.606, 1.88], [-0.949, 1.537, 3.777], [-0.973, 2.874, 1.208], [-0.914, 4.021, 1.923], [-1.306, 2.834, 0.037], [1.641, -1.239, 0.018], [1.191, -2.447, -0.485], [-2.307, -3.399, -2.142], [-1.537, -4.815, -2.89], [-1.234, -3.193, -3.549], [-1.438, -1.291, -2.301], [-0.628, 0.832, -1.376], [1.141, 2.097, -0.324], [2.578, 1.285, 0.271], [1.525, 2.342, 2.169], [1.355, 0.599, 2.333], [-0.987, 0.768, 1.425], [-1.283, 4.847, 1.489], [-0.842, 3.987, 2.923], [2.511, -1.227, 0.663], [1.689, -3.376, -0.249]],
 "forces": [[0.004, -0.003, -0.022], [0.018, 0.034, 0.024], [0.0, -0.056, -0.008], [0.006, 0.024, 0.005], [-0.004, 0.013, 0.0], [-0.059, -0.044, 0.118], [-0.108, 0.564, -0.869], [1.216, -4.072, 2.488], [-0.699, 0.66, -0.297], [0.13, -0.014, -0.091], [-0.408, 0.029, 0.026], [0.015, 0.015, 0.007], [0.054, 0.006, -0.004], [-0.002, 0.044, 0.006], [-0.004, 0.015, -0.018], [-0.004, 0.001, 0.001], [-0.001, 0.009, 0.005], [-0.007, -0.006, 0.007], [0.003, 0.001, 0.005], [0.001, -0.002, 0.0], [0.121, -0.056, -0.369], [-0.017, 0.021, 0.097], [0.248, 1.01, 0.102], [-0.609, 1.811, -1.199], [0.1, -0.02, -0.008], [0.009, 0.013, -0.008], [-0.006, 0.005, -0.008], [0.005, 0.0, 0.01], [0.002, -0.002, 0.003]]}

Bond to hydrogen, length, relaxed length, force on H away from its neighbour:
C1–H16 1.092 1.092 0.004
C1–H17 1.085 1.085 -0.010
C1–H18 1.091 1.091 -0.010
C4–H19 1.079 1.079 -0.005
C5–H20 1.082 1.082 -0.002
C7–H21 1.090 1.090 0.126
C7–H22 1.090 1.090 -0.018
C8–H23 1.064 1.092 0.922
C8–H24 1.198 1.090 -2.255
C9–H25 1.086 1.086 -0.029
N12–H26 1.003 1.003 0.011
N12–H27 1.003 1.003 -0.009
C14–H28 1.083 1.083 0.010
C15–H29 1.080 1.080 0.003